A distorted molecule: calculated positions (Å) and forces (eV/Å, ±0.009); atoms in the order of the SMILES, hydrogens last

CCC1=CCC[C@H]1OC(F)(F)F:

Energy above the relaxed shape: 1.336 eV

atom,x (Å),y (Å),z (Å),Fx (eV/Å),Fy (eV/Å),Fz (eV/Å)
C1,1.298,2.188,-0.806,0.570,-2.305,-1.556
C2,1.743,0.651,-0.775,-0.662,0.618,3.542
C3,0.574,-0.343,-0.730,1.840,0.978,-2.327
C4,0.237,-1.238,-1.717,-2.767,1.255,5.654
C5,-1.103,-1.915,-1.251,0.772,0.779,-3.093
C6,-1.378,-1.425,0.114,2.826,-0.926,2.462
C7,-0.391,-0.175,0.354,-5.394,0.275,-1.337
O8,0.185,-0.149,1.613,1.569,-0.644,0.595
C9,-0.465,0.408,2.594,-2.179,1.382,0.828
F10,0.188,0.363,3.705,1.187,-0.881,1.020
F11,-0.690,1.739,2.421,-0.366,-0.412,-0.715
F12,-1.693,-0.163,2.837,0.795,0.411,-0.577
H13,2.180,2.818,-0.833,0.039,0.066,0.101
H14,0.737,2.320,-1.764,0.168,0.177,1.003
H15,0.726,2.362,0.068,-0.733,0.595,0.594
H16,2.349,0.465,-1.580,1.413,-0.567,-2.033
H17,2.413,0.463,0.179,-1.294,0.445,-1.681
H18,0.675,-1.383,-2.618,1.426,-0.437,-2.406
H19,-1.888,-1.558,-1.950,0.256,-0.252,0.236
H20,-1.038,-2.981,-1.396,-0.135,-0.443,0.254
H21,-0.938,-2.173,0.849,-0.732,0.611,-0.690
H22,-2.417,-1.345,0.327,-0.633,0.632,0.321
H23,-1.130,0.757,0.274,2.034,-1.355,-0.191